Calculated conformers (gas phase, atoms numbered as in the SMILES, hydrogens last, ±0.1 kcal/mol):

**ClC[C@H]1C[C@H]1Cc1ccccc1**

conformer: shape, relative energy (kcal/mol)
- 1: Cl1-C2-C3-C4 -149°; C4-C5-C6-C7 -82°; C5-C6-C7-C8 -83°, 0.00
- 2: Cl1-C2-C3-C4 -151°; C4-C5-C6-C7 -91°; C5-C6-C7-C8 -92°, 0.04
- 3: Cl1-C2-C3-C4 81°; C4-C5-C6-C7 153°; C5-C6-C7-C8 -107°, 0.38
- 4: Cl1-C2-C3-C4 81°; C4-C5-C6-C7 148°; C5-C6-C7-C8 -116°, 0.39
- 5: Cl1-C2-C3-C4 82°; C4-C5-C6-C7 -92°; C5-C6-C7-C8 -94°, 0.79

**ClC[C@H]1C[C@@H]1Cc1ccccc1**

- 1: Cl1-C2-C3-C4 -151°; C4-C5-C6-C7 -38°; C5-C6-C7-C8 89°, 0.00
- 2: Cl1-C2-C3-C4 82°; C4-C5-C6-C7 -150°; C5-C6-C7-C8 -82°, 0.21
- 3: Cl1-C2-C3-C4 -151°; C4-C5-C6-C7 86°; C5-C6-C7-C8 -90°, 0.31
- 4: Cl1-C2-C3-C4 81°; C4-C5-C6-C7 87°; C5-C6-C7-C8 -86°, 0.61
- 5: Cl1-C2-C3-C4 -35°; C4-C5-C6-C7 -151°; C5-C6-C7-C8 -81°, 1.19

**ClC[C@H]1C[C@@H]1Oc1ccccc1**

- 1: Cl1-C2-C3-C4 -156°; C4-C5-O6-C7 -155°; C5-O6-C7-C8 -177°, 0.00
- 2: Cl1-C2-C3-C4 78°; C4-C5-O6-C7 -151°; C5-O6-C7-C8 -179°, 0.48
- 3: Cl1-C2-C3-C4 78°; C4-C5-O6-C7 84°; C5-O6-C7-C8 178°, 0.65
- 4: Cl1-C2-C3-C4 -40°; C4-C5-O6-C7 -151°; C5-O6-C7-C8 -2°, 0.79
- 5: Cl1-C2-C3-C4 -37°; C4-C5-O6-C7 83°; C5-O6-C7-C8 -2°, 0.96